# Conformers, computed (gas phase, atoms numbered as in the SMILES, hydrogens last, ±0.004 eV)

## CP(C)N[C@H](C(N)=O)C(=O)O

conformer	shape	relative energy (eV)
1	C1-P2-N4-C5 -88°; P2-N4-C5-C6 -123°; N4-C5-C6-N7 5°; C5-C6-N7-H20 179°; N4-C5-C9-O10 -11°; hydrogen bond O11-H···O8 1.74 Å	0.000
2	C1-P2-N4-C5 -146°; P2-N4-C5-C6 77°; N4-C5-C6-N7 21°; C5-C6-N7-H20 178°; N4-C5-C9-O10 -24°; hydrogen bond O11-H···O8 1.67 Å	0.096
3	C1-P2-N4-C5 65°; P2-N4-C5-C6 -149°; N4-C5-C6-N7 24°; C5-C6-N7-H20 -11°; N4-C5-C9-O10 33°	0.196
4	C1-P2-N4-C5 -86°; P2-N4-C5-C6 -149°; N4-C5-C6-N7 24°; C5-C6-N7-H20 -8°; N4-C5-C9-O10 34°	0.198

## CP(C)N[C@H](Cc1ccccc1)C(=O)O

conformer	shape	relative energy (eV)
1	C1-P2-N4-C5 39°; P2-N4-C5-C6 -105°; N4-C5-C6-C7 -53°; C5-C6-C7-C8 97°; N4-C5-C13-O14 173°	0.000
2	C1-P2-N4-C5 65°; P2-N4-C5-C6 -154°; N4-C5-C6-C7 -179°; C5-C6-C7-C8 97°; N4-C5-C13-O14 45°	0.064
3	C1-P2-N4-C5 59°; P2-N4-C5-C6 -136°; N4-C5-C6-C7 65°; C5-C6-C7-C8 83°; N4-C5-C13-O14 -143°	0.066
4	C1-P2-N4-C5 106°; P2-N4-C5-C6 -72°; N4-C5-C6-C7 -179°; C5-C6-C7-C8 -80°; N4-C5-C13-O14 51°	0.094
5	C1-P2-N4-C5 -59°; P2-N4-C5-C6 -108°; N4-C5-C6-C7 179°; C5-C6-C7-C8 -79°; N4-C5-C13-O14 -110°	0.126

## CS(=O)(=O)[C@H](NC(N)=O)C(=O)O

conformer	shape	relative energy (eV)
1	C1-S2-C5-N6 -48°; S2-C5-N6-C7 104°; C5-N6-C7-N8 167°; N6-C7-N8-H18 21°; S2-C5-C10-O11 115°	0.000
2	C1-S2-C5-N6 -48°; S2-C5-N6-C7 103°; C5-N6-C7-N8 171°; N6-C7-N8-H18 -170°; S2-C5-C10-O11 113°	0.004
3	C1-S2-C5-N6 65°; S2-C5-N6-C7 103°; C5-N6-C7-N8 171°; N6-C7-N8-H18 169°; S2-C5-C10-O11 131°; hydrogen bond O12-H···O4 1.83 Å	0.014
4	C1-S2-C5-N6 -160°; S2-C5-N6-C7 95°; C5-N6-C7-N8 -166°; N6-C7-N8-H18 33°; S2-C5-C10-O11 -69°	0.068
5	C1-S2-C5-N6 81°; S2-C5-N6-C7 152°; C5-N6-C7-N8 -160°; N6-C7-N8-H18 -168°; S2-C5-C10-O11 3°; hydrogen bond N6-H···O4 2.08 Å; hydrogen bond O12-H···O9 1.66 Å	0.072

## CS(=O)(=O)[C@H](NCCO)C(=O)O

conformer	shape	relative energy (eV)
1	C1-S2-C5-N6 -165°; S2-C5-N6-C7 -56°; C5-N6-C7-C8 -144°; N6-C7-C8-O9 62°; C7-C8-O9-H22 89°; hydrogen bond O12-H···N6 2.13 Å; hydrogen bond O12-H···O9 2.00 Å	0.000
2	C1-S2-C5-N6 -164°; S2-C5-N6-C7 -42°; C5-N6-C7-C8 -71°; N6-C7-C8-O9 -60°; C7-C8-O9-H22 174°; hydrogen bond O12-H···N6 2.14 Å; hydrogen bond O12-H···O9 2.02 Å	0.034
3	C1-S2-C5-N6 174°; S2-C5-N6-C7 89°; C5-N6-C7-C8 171°; N6-C7-C8-O9 -66°; C7-C8-O9-H22 57°; hydrogen bond O12-H···N6 1.92 Å	0.036
4	C1-S2-C5-N6 -68°; S2-C5-N6-C7 172°; C5-N6-C7-C8 -172°; N6-C7-C8-O9 60°; C7-C8-O9-H22 -47°	0.056
5	C1-S2-C5-N6 173°; S2-C5-N6-C7 92°; C5-N6-C7-C8 80°; N6-C7-C8-O9 179°; C7-C8-O9-H22 66°; hydrogen bond O12-H···N6 1.91 Å	0.097